## Bond strengths (computed, isolated molecules, 298.15 K, some bonds left out, machine-learned potential, ±1.9 kJ/mol)

### O=Cc1nnn[nH]1

bond: radicals formed; bond dissociation enthalpy (kJ/mol)
C-C: [CH]=O + [c]1nnn[nH]1; 439
C-H: O=[C]c1nnn[nH]1 + [H]; 397
N-H: O=CC1=NN=N[N]1 + [H]; 481

### OC(CF)CBr

C-O: [OH] + FC[CH]CBr; 392
C-C: O[CH]CBr + [CH2]F; 355
C-F: [CH2]C(O)CBr + [F]; 470
C-C: O[CH]CF + [CH2]Br; 362
C-Br: [CH2]C(O)CF + [Br]; 298
O-H: [O]C(CF)CBr + [H]; 456
C-H: O[C](CF)CBr + [H]; 380
C-H: OC([CH]F)CBr + [H]; 422
C-H: OC([CH]Br)CF + [H]; 420

### O=CC1CCCCN1

C-C: [CH]=O + [CH]1CCCCN1; 316
C-H: O=[C]C1CCCCN1 + [H]; 367
C-H: O=CC1C[CH]CCN1 + [H]; 411
C-H: O=CC1CC[CH]CN1 + [H]; 418
C-H: O=CC1CCC[CH]N1 + [H]; 387
N-H: O=CC1CCCC[N]1 + [H]; 396

### CCN(C)c1nnsn1

C-C: [CH3] + [CH2]N(C)c1nnsn1; 347
C-N: [CH2]C + C[N]c1nnsn1; 333
C-N: CC[N]c1nnsn1 + [CH3]; 331
C-N: CC[N]C + [c]1nnsn1; 448
C-H: [CH2]CN(C)c1nnsn1 + [H]; 428
C-H: C[CH]N(C)c1nnsn1 + [H]; 398
C-H: [CH2]N(CC)c1nnsn1 + [H]; 384

### CN(C)C1CC(=O)N1

C-N: [CH3] + C[N]C1CC(=O)N1; 331
C-N: C[N]C + O=C1C[CH]N1; 342
C-H: [CH2]N(C)C1CC(=O)N1 + [H]; 387
C-H: CN(C)[C]1CC(=O)N1 + [H]; 393
C-H: CN(C)C1[CH]C(=O)N1 + [H]; 419
N-H: CN(C)C1CC(=O)[N]1 + [H]; 454

### O=C(CF)NCCl

C-C: O=[C]NCCl + [CH2]F; 376
C-F: [CH2]C(=O)NCCl + [F]; 459
C-N: O=[C]CF + [NH]CCl; 415
C-N: [NH]C(=O)CF + [CH2]Cl; 412
C-Cl: [CH2]NC(=O)CF + [Cl]; 325
C-H: O=C([CH]F)NCCl + [H]; 398
N-H: O=C(CF)[N]CCl + [H]; 476
C-H: O=C(CF)N[CH]Cl + [H]; 397